## Electron affinities of radicals (calculated, gas phase, 298.15 K, from a machine-learned potential, ±2 kJ/mol)

radical: anion | electron affinity (kJ/mol)
- [O]C(=O)Cc1ncccc1Cc1ccccc1: O=C([O-])Cc1ncccc1Cc1ccccc1 | 357
- O=C(O)[CH]c1ncccc1Cc1ccccc1: O=C(O)[CH-]c1ncccc1Cc1ccccc1 | 243
- [CH2]C(=O)CC(CCBr)C(F)(F)F: [CH2-]C(=O)CC(CCBr)C(F)(F)F | 245
- CC(=O)[CH]C(CCBr)C(F)(F)F: CC(=O)[CH-]C(CCBr)C(F)(F)F | 248
- Cc1nc([NH])c[nH]1: Cc1nc([NH-])c[nH]1 | 80
- CC1=NC(N)=C[N]1: Cc1nc(N)c[n-]1 | 174